## Calculated conformers (isolated molecules, atoms numbered as in the SMILES, hydrogens last, ±0.004 eV)

### c1cc2ccc3nc(OC[C@]45CCCCC[C@@H]4CC5)ccc3c2o1

conformer	shape	energy above the lowest (eV)
1	N7-C8-O9-C10 -2°; C8-O9-C10-C11 -176°; O9-C10-C11-C12 -64°	0.000
2	N7-C8-O9-C10 -1°; C8-O9-C10-C11 -111°; O9-C10-C11-C12 -65°	0.043
3	N7-C8-O9-C10 0°; C8-O9-C10-C11 177°; O9-C10-C11-C12 -180°	0.055
4	N7-C8-O9-C10 -3°; C8-O9-C10-C11 110°; O9-C10-C11-C12 -65°	0.079
5	N7-C8-O9-C10 -2°; C8-O9-C10-C11 176°; O9-C10-C11-C12 57°	0.082

### c1cc2cn[nH]c2c2c1CCCC2

conformer	shape	energy above the lowest (eV)
1	differs in other angles	0.000
2	differs in other angles	0.157

### c1cc2cnc(CC[C@H]3CC[C@H]4CCCN[C@H]4C3)nc2cn1

conformer	shape	energy above the lowest (eV)
1	N5-C6-C7-C8 -66°; C6-C7-C8-C9 -61°; C7-C8-C9-C10 -48°; C8 on C9 equatorial; C13 on C12 axial; N16 on C17 equatorial; C11 on C12 equatorial; C18 on C17 axial	0.000
2	N5-C6-C7-C8 -68°; C6-C7-C8-C9 -55°; C7-C8-C9-C10 178°; C8 on C9 equatorial; C13 on C12 axial; N16 on C17 equatorial; C11 on C12 equatorial; C18 on C17 axial	0.029
3	N5-C6-C7-C8 -103°; C6-C7-C8-C9 59°; C7-C8-C9-C10 61°; C8 on C9 equatorial; C13 on C12 axial; N16 on C17 equatorial; C11 on C12 equatorial; C18 on C17 axial	0.059
4	N5-C6-C7-C8 -74°; C6-C7-C8-C9 172°; C7-C8-C9-C10 62°; C8 on C9 equatorial; C13 on C12 axial; N16 on C17 equatorial; C11 on C12 equatorial; C18 on C17 axial	0.069
5	N5-C6-C7-C8 -146°; C6-C7-C8-C9 59°; C7-C8-C9-C10 59°; C8 on C9 equatorial; C13 on C12 axial; N16 on C17 equatorial; C11 on C12 equatorial; C18 on C17 axial	0.078

### c1cc2cnc(CC[C@H]3CC[C@H]4CCCN[C@@H]4C3)nc2cn1

conformer	shape	energy above the lowest (eV)
1	N5-C6-C7-C8 -70°; C6-C7-C8-C9 -59°; C7-C8-C9-C10 -179°	0.000
2	N5-C6-C7-C8 -69°; C6-C7-C8-C9 -60°; C7-C8-C9-C10 178°	0.014
3	N5-C6-C7-C8 67°; C6-C7-C8-C9 54°; C7-C8-C9-C10 63°	0.035
4	N5-C6-C7-C8 -85°; C6-C7-C8-C9 -179°; C7-C8-C9-C10 175°	0.059
5	N5-C6-C7-C8 139°; C6-C7-C8-C9 -60°; C7-C8-C9-C10 -178°	0.060

### c1cc2cnc(O[C@H]3CCCCNC3)cc2nn1

conformer	shape	energy above the lowest (eV)
1	N5-C6-O7-C8 -7°; C6-O7-C8-C9 157°	0.000
2	N5-C6-O7-C8 -3°; C6-O7-C8-C9 154°	0.000
3	N5-C6-O7-C8 -3°; C6-O7-C8-C9 156°	0.056
4	N5-C6-O7-C8 1°; C6-O7-C8-C9 156°	0.057
5	N5-C6-O7-C8 -178°; C6-O7-C8-C9 159°	0.081

### c1cc2cnc3c(c2nn1)CCSC3

conformer	shape	energy above the lowest (eV)
1	differs in other angles	0.000
2	differs in other angles	0.063